Geometry, calculated (gas phase, Å, at the energy minimum):

c1cnc2cc3c(cc2n1)CCCN3, C11H11N3:

25
c1cnc2cc3c(cc2n1)CCCN3 C11H11N3
H 1.6976 0.1903 2.9191
N -1.0099 -2.2854 -2.1506
H -2.1535 1.4802 0.1529
C -0.1569 0.7845 0.5389
H 3.2375 0.9037 2.4356
H 2.0293 2.5807 1.0651
H 2.8833 0.3307 0.1157
N -2.9412 -0.2922 -1.5722
C -2.2024 -2.2735 -2.7015
C 2.2138 0.7155 2.1141
C 2.2038 -0.1228 0.8430
C -1.7117 -0.2796 -0.9831
H -2.4372 -3.0652 -3.4015
C 0.5138 -1.2104 -0.6506
H 1.4934 2.6509 2.7479
C -1.3957 0.7398 -0.0682
H 1.2383 -1.9773 -0.8936
C -0.7495 -1.2778 -1.2787
H 2.5775 -1.1284 1.0355
C 0.8275 -0.2078 0.2288
C -3.1630 -1.2764 -2.4115
N 0.1246 1.7503 1.4910
C 1.5013 2.0294 1.8540
H -4.1324 -1.3064 -2.8941
H -0.4882 2.5471 1.4638

Rotational constants (GHz): 2.054, 0.445, 0.371

Nc1cccc(C(=O)OCBr)c1, C8H8BrNO2:

20
Nc1cccc(C(=O)OCBr)c1 C8H8BrNO2
H 3.4440 0.0293 -2.2826
H 3.0285 1.7684 -2.2247
C -0.0051 -0.0145 1.3020
H -0.8732 -0.1494 -1.9826
H -0.5266 -0.4965 3.7835
C -2.1987 -0.5147 -0.3235
O 2.4457 0.5735 0.0207
H -3.0589 -0.7159 -0.9459
Br 2.4978 0.7964 -4.4438
C 2.7054 0.7813 -2.5344
C -2.3275 -0.5758 1.0569
H -3.2851 -0.8166 1.5007
O 1.4426 0.4622 -1.9838
C 1.4498 0.3840 -0.6322
H -2.1336 -0.8939 3.6133
C 0.1143 0.0477 -0.0834
C -1.2302 -0.3260 1.8869
C -0.9793 -0.1997 -0.9106
H 0.8665 0.1862 1.9106
N -1.3765 -0.3260 3.2729

Rotational constants (GHz): 2.150, 0.241, 0.217

CO[C@@H]1C[C@@H]2CC[C@@H](NC(=O)c3conn3)[C@]23N[C@@H]3C1, C13H18N4O3:

38
CO[C@@H]1C[C@@H]2CC[C@@H](NC(=O)c3conn3)[C@]23N[C@@H]3C1 C13H18N4O3
H 1.0353 -2.6974 1.5682
H -3.2012 4.1669 -2.1651
H -1.1153 0.0121 -2.3674
N -4.4000 1.3246 -3.1020
H -0.1813 -2.6041 5.0823
C 1.1880 -1.6248 1.4418
C 1.3672 -0.7917 -2.3020
H -0.7880 -1.0539 2.0204
C 0.8911 -1.2139 0.0132
C 0.4748 0.6621 2.3124
H -0.1521 -1.4773 -0.2127
O -0.4971 2.9909 -1.5545
H 0.2121 -3.2899 3.4981
H 2.2209 -1.3893 1.6983
H -1.3267 -2.4327 3.7347
H 1.2977 0.8871 2.9919
N 2.1934 0.8714 0.4900
H 2.5379 1.6354 -0.0833
H 0.5707 -1.2510 -2.8900
C 0.8457 0.5248 -1.6630
C -0.2674 -2.4521 4.0101
C -2.4993 2.0638 -2.3727
C 0.8189 1.2091 0.9421
H 2.1928 -0.6010 -2.9836
C 1.0247 0.2767 -0.1781
H -0.4131 1.1611 2.7009
H 1.6199 -2.7686 -1.3678
C 0.2399 -0.8465 2.3550
C -3.3326 3.1304 -2.4135
C -1.0857 1.9945 -1.9452
H 0.4702 2.2057 0.7066
N -3.2306 0.9825 -2.8125
H 1.4133 1.3993 -1.9791
H 2.8130 -1.5656 -0.8654
O -4.5176 2.7324 -2.8569
N -0.5375 0.7667 -2.0367
C 1.7659 -1.7161 -1.1310
O 0.3520 -1.2216 3.7166

Rotational constants (GHz): 0.555, 0.184, 0.167

CNc1ccc(NN)cc1, C7H11N3:

21
CNc1ccc(NN)cc1 C7H11N3
H -2.5851 -2.7573 2.3108
N -0.8330 -1.8868 1.6385
C -0.2139 -0.9427 0.8134
C -0.8632 0.2010 0.3604
H 0.8538 3.5885 -1.8042
H 0.3454 2.3423 -2.7336
C -2.2771 -1.8963 1.7236
C -0.1908 1.1495 -0.4156
H 2.8308 -0.3470 -0.5788
H -0.4382 -2.8054 1.5269
H -1.9000 0.3751 0.6077
H -2.7678 -1.9403 0.7448
N 1.8707 1.9219 -1.5008
H 2.6289 1.5029 -2.0141
H -0.7240 2.0334 -0.7350
H -2.6277 -1.0032 2.2392
C 1.1400 0.9688 -0.7669
C 1.1312 -1.1187 0.4565
C 1.7918 -0.1876 -0.3189
N 1.1688 2.8014 -2.3540
H 1.6593 -1.9995 0.8000

Rotational constants (GHz): 3.855, 0.702, 0.602

CO/C(=N/O)[C@@]1(Br)C[C@@H](NN)C[C@H](C(=O)c2nnsn2)[C@@H]1C(=O)Cl, C11H14BrClN6O4S:

38
CO/C(=N/O)[C@@]1(Br)C[C@@H](NN)C[C@H](C(=O)c2nnsn2)[C@@H]1C(=O)Cl C11H14BrClN6O4S
O -2.5356 -1.6384 -1.5772
H -0.0226 2.4426 -0.3709
C -0.0898 1.5165 0.2022
C 1.1310 -2.1130 -0.5640
H 3.5378 1.1264 2.2407
H -3.4725 1.1730 2.0398
S 4.8484 -2.8911 -0.7955
O 0.5752 -2.5450 -1.5432
H -0.6012 1.7327 1.1408
H 1.9014 2.8818 0.8819
Br -0.1191 0.3939 -2.3763
C -0.9788 -0.8560 0.1002
H 3.7635 1.2832 0.6261
N 1.9954 1.9766 1.3233
Cl -1.9668 -3.4184 0.2289
H -4.7596 1.1430 -1.8177
N -3.1975 1.3028 0.2075
C -0.9426 0.5235 -0.5983
H 2.1351 -0.6933 1.6073
H -1.5290 -0.6823 1.0293
N 3.4204 -2.4655 -1.4070
H 0.6164 -0.0866 2.2307
H -4.1476 2.0945 -3.2022
C 2.5946 -2.4092 -0.3783
C 1.2945 0.9784 0.5237
H 1.8358 0.7800 -0.4146
N 4.3669 -3.0028 0.7835
H 0.1911 -2.2027 1.2637
N 3.1083 -2.7021 0.8551
C -1.8574 -1.8460 -0.6327
C 0.3890 -1.3955 0.5502
C -2.3564 1.0872 -0.7363
O -2.7139 1.4208 -1.9751
H -4.2031 2.8076 -1.5614
O -2.7177 0.9517 1.4909
N 3.3942 1.7443 1.4549
C -4.0485 1.9000 -2.1406
C 1.1607 -0.3128 1.3106

Rotational constants (GHz): 0.275, 0.132, 0.119

CO/C(=N/O)[C@@]1(Br)C[C@H](NN)C[C@H](C(=O)c2nnsn2)[C@@H]1C(=O)Cl, C11H14BrClN6O4S:

38
CO/C(=N/O)[C@@]1(Br)C[C@H](NN)C[C@H](C(=O)c2nnsn2)[C@@H]1C(=O)Cl C11H14BrClN6O4S
H -0.3752 4.0525 -1.6420
C 0.0990 3.6841 -0.7390
C -0.1449 1.8004 0.6512
S 4.8502 -1.9592 2.1995
O 1.0908 1.6385 2.5157
N 0.8063 2.3244 1.3285
H 1.1659 3.5369 -0.8931
H -2.5457 1.0813 -0.4230
O -1.7552 -2.2938 1.5656
C 0.0052 -0.6448 1.2031
O -0.5449 2.4413 -0.4614
H -3.9295 0.0921 -3.1817
N -2.2989 -0.7305 -2.4051
C -1.2644 -0.2914 -1.4757
C 2.8991 -1.8428 0.9133
Cl 0.3444 -2.6290 3.0558
C 1.6866 -2.1918 0.0981
C -1.9403 0.2083 -0.1994
C 0.6770 -1.0808 -0.1288
H -0.0457 4.3772 0.0867
C -0.3455 -1.4666 -1.1856
C -0.6968 -1.8368 1.8262
H 0.1782 -1.7747 -2.0929
N 3.2019 -0.5367 1.1803
C -0.9456 0.5339 0.9139
N 3.7127 -2.7632 1.3985
H -2.5961 -0.5824 0.1592
Br -1.9989 0.9236 2.5385
H -1.8622 -1.2614 -3.1508
H 1.2508 -0.2058 -0.4546
H -0.9332 -2.3224 -0.8510
N 4.2771 -0.4355 1.8954
O 1.5595 -3.3014 -0.3556
N -2.9995 0.3966 -2.9346
H 0.7693 -0.3159 1.8961
H -0.6708 0.5240 -1.9079
H -2.5501 0.7486 -3.7729
H 1.8696 2.1034 2.8295

Rotational constants (GHz): 0.241, 0.136, 0.130